# Tautomeric equilibria (computed, gas phase, 298.15 K, from a machine-learned potential, ±2 kJ/mol)

tautomer A: tautomer B | ΔH (A to B) (kJ/mol) | ΔG (A to B) (kJ/mol) | B at equilibrium (%)
- CC(O)=CC(=O)CC(=O)CCl: CC(=O)CC(=O)CC(=O)CCl | 14.0 | 10.3 | 2
- CC(=O)C=C(O)C=C(O)CCl: CC(=O)CC(=O)CC(=O)CCl | 7.9 | 3.6 | 19
- C=C(O)CC(=O)CC(=O)CCl: CC(=O)CC(=O)CC(=O)CCl | -47.6 | -50.3 | >99
- C=C(O)CC(=O)C=C(O)CCl: CC(=O)CC(=O)CC(=O)CCl | -32.6 | -39.1 | >99
- C=C(O)NC1=C(O)CCC(CN)C1: CC(=O)NC1CC(CN)CCC1=O | -137.1 | -140.2 | >99
- C=C(O)NC1CC(CN)CC=C1O: CC(=O)NC1CC(CN)CCC1=O | -158.0 | -162.7 | >99
- CC(O)=NC1CC(CN)CCC1=O: CC(=O)NC1CC(CN)CCC1=O | -57.6 | -62.7 | >99
- CC(O)=NC1=C(O)CCC(CN)C1: CC(=O)NC1CC(CN)CCC1=O | -85.2 | -88.0 | >99
- CS(=O)CC(=CO)N=O: CS(=O)CC(C=O)N=O | 51.3 | 45.3 | <1
- CS(=O)CC(C=O)=NO: CS(=O)CC(C=O)N=O | 78.2 | 76.7 | <1
- NC(O)=C1CCCC(S)O1: NC(=O)C1CCCC(S)O1 | -104.1 | -104.3 | >99
- N=C(O)C1CCCC(S)O1: NC(=O)C1CCCC(S)O1 | -51.8 | -53.2 | >99